Bond lengths and angles (calculated, isolated molecules, atoms numbered as in the SMILES, hydrogens last)

O=S(=O)(N[C@H]1C[C@@H]2CCSC[C@@H]21)c1ccsc1

| bond | length (Å) |
| --- | --- |
| O1=S2 | 1.429 |
| S2=O3 | 1.428 |
| S2-N4 | 1.638 |
| N4-C5 | 1.447 |
| C5-C6 | 1.543 |
| C6-C7 | 1.550 |
| C7-C8 | 1.529 |
| C8-C9 | 1.521 |
| C9-S10 | 1.807 |
| S10-C11 | 1.807 |
| C11-C12 | 1.514 |
| S2-C13 | 1.745 |
| C13:C14 | 1.423 |
| C14:C15 | 1.363 |
| C15:S16 | 1.716 |
| S16:C17 | 1.704 |
| C12-C5 | 1.532 |
| C17:C13 | 1.366 |
| C12-C7 | 1.557 |

| angle | value (degrees) |
| --- | --- |
| O1-S2-O3 | 121.0 |
| O1-S2-N4 | 111.1 |
| O1-S2-C13 | 106.7 |
| O3-S2-N4 | 105.3 |
| O3-S2-C13 | 109.8 |
| N4-S2-C13 | 101.3 |
| S2-N4-C5 | 118.5 |
| N4-C5-C6 | 121.9 |
| N4-C5-C12 | 117.1 |
| C6-C5-C12 | 88.5 |
| C5-C6-C7 | 87.3 |
| C6-C7-C8 | 112.2 |
| C6-C7-C12 | 87.3 |
| C8-C7-C12 | 114.9 |

O=S(=O)(N[C@H]1C[C@H]2CSC[C@@H]3CCC[C@]32C1)C1CC1

| bond | length (Å) |
| --- | --- |
| O1=S2 | 1.429 |
| S2=O3 | 1.432 |
| S2-N4 | 1.644 |
| N4-C5 | 1.470 |
| C5-C6 | 1.554 |
| C6-C7 | 1.521 |
| C7-C8 | 1.512 |
| C8-S9 | 1.842 |
| S9-C10 | 1.842 |
| C10-C11 | 1.512 |
| C11-C12 | 1.522 |
| C12-C13 | 1.559 |
| C13-C14 | 1.560 |
| C14-C15 | 1.538 |
| C15-C16 | 1.536 |
| S2-C17 | 1.746 |
| C17-C18 | 1.504 |
| C18-C19 | 1.496 |
| C16-C5 | 1.561 |
| C19-C17 | 1.503 |
| C15-C7 | 1.526 |
| C15-C11 | 1.526 |

| angle | value (degrees) |
| --- | --- |
| O1-S2-O3 | 120.8 |
| O1-S2-N4 | 105.2 |
| O1-S2-C17 | 108.3 |
| O3-S2-N4 | 110.4 |
| O3-S2-C17 | 107.0 |
| N4-S2-C17 | 103.8 |
| S2-N4-C5 | 120.3 |
| N4-C5-C6 | 109.6 |
| N4-C5-C16 | 112.6 |
| C6-C5-C16 | 106.3 |
| C5-C6-C7 | 100.5 |
| C6-C7-C8 | 125.7 |
| C6-C7-C15 | 102.1 |
| C8-C7-C15 | 113.4 |

O=S(=O)(N[C@H]1C[C@@H]2CSC[C@H]3CCC[C@]23C1)C1CC1

| bond | length (Å) |
| --- | --- |
| O1=S2 | 1.427 |
| S2=O3 | 1.429 |
| S2-N4 | 1.626 |
| N4-C5 | 1.456 |
| C5-C6 | 1.565 |
| C6-C7 | 1.520 |
| C7-C8 | 1.512 |
| C8-S9 | 1.841 |
| S9-C10 | 1.842 |
| C10-C11 | 1.512 |
| C11-C12 | 1.521 |
| C12-C13 | 1.557 |
| C13-C14 | 1.560 |
| C14-C15 | 1.537 |
| C15-C16 | 1.534 |
| S2-C17 | 1.752 |
| C17-C18 | 1.503 |
| C18-C19 | 1.497 |
| C16-C5 | 1.557 |
| C19-C17 | 1.504 |
| C15-C7 | 1.526 |
| C15-C11 | 1.526 |

| angle | value (degrees) |
| --- | --- |
| O1-S2-O3 | 121.9 |
| O1-S2-N4 | 105.5 |
| O1-S2-C17 | 107.7 |
| O3-S2-N4 | 107.1 |
| O3-S2-C17 | 106.5 |
| N4-S2-C17 | 107.4 |
| S2-N4-C5 | 122.3 |
| N4-C5-C6 | 114.9 |
| N4-C5-C16 | 110.1 |
| C6-C5-C16 | 106.1 |
| C5-C6-C7 | 101.1 |
| C6-C7-C8 | 125.8 |
| C6-C7-C15 | 102.4 |
| C8-C7-C15 | 113.4 |

O=S(=O)(N[C@H]1C[C@@H]2CSC[C@H]3CCC[C@@]23C1)C1CC1

| bond | length (Å) |
| --- | --- |
| O1=S2 | 1.433 |
| S2=O3 | 1.429 |
| S2-N4 | 1.639 |
| N4-C5 | 1.465 |
| C5-C6 | 1.540 |
| C6-C7 | 1.532 |
| C7-C8 | 1.526 |
| C8-S9 | 1.802 |
| S9-C10 | 1.806 |
| C10-C11 | 1.522 |
| C11-C12 | 1.539 |
| C12-C13 | 1.543 |
| C13-C14 | 1.533 |
| C14-C15 | 1.537 |
| C15-C16 | 1.532 |
| S2-C17 | 1.745 |
| C17-C18 | 1.503 |
| C18-C19 | 1.497 |
| C16-C5 | 1.547 |
| C19-C17 | 1.504 |
| C15-C7 | 1.546 |
| C15-C11 | 1.540 |

| angle | value (degrees) |
| --- | --- |
| O1-S2-O3 | 120.8 |
| O1-S2-N4 | 110.6 |
| O1-S2-C17 | 106.9 |
| O3-S2-N4 | 105.5 |
| O3-S2-C17 | 108.8 |
| N4-S2-C17 | 102.8 |
| S2-N4-C5 | 119.6 |
| N4-C5-C6 | 109.5 |
| N4-C5-C16 | 115.7 |
| C6-C5-C16 | 105.5 |
| C5-C6-C7 | 105.4 |
| C6-C7-C8 | 110.1 |
| C6-C7-C15 | 102.6 |
| C8-C7-C15 | 113.3 |